**Calculated bonds broken and formed (isolated molecules, 298.15 K, bond dissociation enthalpies in kJ/mol, machine-learned potential, ±2 kJ/mol)**

COC(=O)C(C)(O)O + C → COC + CC(O)(O)C=O
Broken: O-C in COC(=O)C(C)(O)O 422.4, C-H in C 438.0
Formed: O-C in COC 349.5, C-H in CC(O)(O)C=O 384.2
ΔH = 860.4 - 733.7 = 126.7 kJ/mol

COC(=O)CC(C)(O)O + Br → CC(O)(O)CC(=O)OCBr + [H][H]
Broken: C-H in COC(=O)CC(C)(O)O 418.1, Br-H in Br 364.7
Formed: C-Br in CC(O)(O)CC(=O)OCBr 282.9, H-H in [H][H] 435.4
ΔH = 782.8 - 718.3 = 64.5 kJ/mol